Calculated heats of reaction (isolated molecules, 298.15 K, from a machine-learned potential, ±0.04 eV):

reaction: reaction enthalpy (eV), ΔG (eV)
C=CCC(C=O)CS(C)=O + O -> CC(O)CC(C=O)CS(C)=O: -0.507, -0.013
Cc1ccc(C(Cl)CCN(C)C)cc1 + ClCl -> Cc1ccc(C(Cl)CC(Cl)N(C)C)cc1 + Cl: -1.529, -1.507
NC(=O)COC(=O)NCCc1ccccc1 + ClCl -> NC(=O)COC(=O)NCCc1ccc(Cl)cc1 + Cl: -1.318, -1.245